Calculated positions (Å) and forces (meV/Å, ±9), a distorted molecule. Atoms in the order of the SMILES, hydrogens last

# C/N=C(\F)CC(C)C

Energy above the relaxed shape: 1232 meV

Positions:
C1 -0.497 -0.028 3.355
N2 0.195 -0.384 2.033
C3 0.332 0.335 1.212
F4 -0.117 1.621 1.305
C5 0.983 0.075 -0.100
C6 0.040 0.287 -1.289
C7 0.802 0.066 -2.589
C8 -1.168 -0.637 -1.203
H9 0.123 0.689 3.893
H10 -1.448 0.453 3.131
H11 -0.674 -0.885 3.997
H12 1.350 -0.949 -0.085
H13 1.841 0.745 -0.195
H14 -0.308 1.322 -1.261
H15 1.653 0.743 -2.670
H16 1.179 -0.957 -2.641
H17 0.155 0.230 -3.451
H18 -1.836 -0.474 -2.049
H19 -1.736 -0.474 -0.288
H20 -0.852 -1.680 -1.217

Forces:
C1 651 219 -1527
N2 -3017 -11407 14959
C3 2203 9881 -12071
F4 -261 1301 -317
C5 98 356 -492
C6 81 -10 7
C7 -14 -6 4
C8 12 33 -2
H9 7 -52 -99
H10 22 -16 12
H11 240 -245 -415
H12 -7 -7 3
H13 6 -12 -42
H14 1 -5 4
H15 -3 -3 0
H16 -6 7 -6
H17 1 -4 -18
H18 -12 -6 3
H19 -15 7 2
H20 12 -31 -4

Bond to hydrogen, length, relaxed length, force on H away from its neighbour:
C1–H9 1.090 1.090 -79
C1–H10 1.089 1.089 -29
C1–H11 1.085 1.085 -91
C5–H12 1.088 1.088 4
C5–H13 1.093 1.093 1
C6–H14 1.092 1.092 -5
C7–H15 1.090 1.090 -4
C7–H16 1.091 1.091 -8
C7–H17 1.090 1.090 13
C8–H18 1.090 1.090 4
C8–H19 1.089 1.089 11
C8–H20 1.090 1.090 33